# Computed conformers (gas phase, atoms numbered as in the SMILES, hydrogens last, machine-learned potential, ±0.1 kcal/mol)

## C[C@H]1CCCCC[C@@H]1CO

conformer: shape | ΔE (kcal/mol)
1: C7-C8-C9-O10 63°; C8-C9-O10-H28 64° | 0.00
2: C7-C8-C9-O10 -64°; C8-C9-O10-H28 179° | 0.90
3: C7-C8-C9-O10 -68°; C8-C9-O10-H28 178° | 1.12
4: C7-C8-C9-O10 63°; C8-C9-O10-H28 179° | 1.38
5: C7-C8-C9-O10 172°; C8-C9-O10-H28 177° | 1.41

## O[C@H](S)c1cccs1

1: H9-O1-C2-S3 -38°; O1-C2-S3-H11 -71°; O1-C2-C4-C5 -150° | 0.00
2: H9-O1-C2-S3 61°; O1-C2-S3-H11 52°; O1-C2-C4-C5 -102° | 0.14
3: H9-O1-C2-S3 59°; O1-C2-S3-H11 -90°; O1-C2-C4-C5 -15° | 0.59
4: H9-O1-C2-S3 172°; O1-C2-S3-H11 -73°; O1-C2-C4-C5 -136° | 1.97
5: H9-O1-C2-S3 168°; O1-C2-S3-H11 -173°; O1-C2-C4-C5 45° | 3.73

## COCC(=S)c1ccc(C)cc1

1: C1-O2-C3-C4 66°; O2-C3-C4-S5 -135°; C3-C4-C6-C7 -164° | 0.00
2: C1-O2-C3-C4 65°; O2-C3-C4-S5 -133°; C3-C4-C6-C7 15° | 0.01
3: C1-O2-C3-C4 179°; O2-C3-C4-S5 -127°; C3-C4-C6-C7 14° | 1.29
4: C1-O2-C3-C4 -179°; O2-C3-C4-S5 130°; C3-C4-C6-C7 165° | 1.32

## CN(CC(=O)Oc1ccccc1)c1ncccc1Oc1ccco1

1: C1-N2-C3-C4 -80°; N2-C3-C4-O5 20°; C3-C4-O6-C7 177°; C4-O6-C7-C8 122°; C1-N2-C13-N14 149° | 0.00
2: C1-N2-C3-C4 -77°; N2-C3-C4-O5 19°; C3-C4-O6-C7 -179°; C4-O6-C7-C8 -110°; C1-N2-C13-N14 147° | 0.18
3: C1-N2-C3-C4 -95°; N2-C3-C4-O5 12°; C3-C4-O6-C7 174°; C4-O6-C7-C8 -67°; C1-N2-C13-N14 -13° | 0.47
4: C1-N2-C3-C4 -90°; N2-C3-C4-O5 -161°; C3-C4-O6-C7 -173°; C4-O6-C7-C8 91°; C1-N2-C13-N14 160° | 0.48
5: C1-N2-C3-C4 -62°; N2-C3-C4-O5 134°; C3-C4-O6-C7 178°; C4-O6-C7-C8 -68°; C1-N2-C13-N14 5° | 1.63

## C=C[C@H](O/C=C/CN)N(C)C

1: C1-C2-C3-O4 0°; C2-C3-O4-C5 83°; C3-O4-C5-C6 -170°; C5-C6-C7-N8 -115°; C6-C7-N8-H20 -64° | 0.00
2: C1-C2-C3-O4 -136°; C2-C3-O4-C5 172°; C3-O4-C5-C6 178°; C5-C6-C7-N8 -119°; C6-C7-N8-H20 62° | 1.15
3: C1-C2-C3-O4 -136°; C2-C3-O4-C5 162°; C3-O4-C5-C6 6°; C5-C6-C7-N8 -114°; C6-C7-N8-H20 51° | 1.29
4: C1-C2-C3-O4 -123°; C2-C3-O4-C5 74°; C3-O4-C5-C6 180°; C5-C6-C7-N8 -121°; C6-C7-N8-H20 -180° | 1.63
5: C1-C2-C3-O4 -137°; C2-C3-O4-C5 172°; C3-O4-C5-C6 176°; C5-C6-C7-N8 0°; C6-C7-N8-H20 -59° | 1.85

## C=C[C@]1(N)CC[C@H]2CCO[C@H]2CC1

1: C1-C2-C3-N4 1°; C2-C3-N4-H17 -58° | 0.00
2: C1-C2-C3-N4 119°; C2-C3-N4-H17 -56° | 0.75
3: C1-C2-C3-N4 -8°; C2-C3-N4-H17 179° | 1.08
4: C1-C2-C3-N4 116°; C2-C3-N4-H17 69° | 1.42
5: C1-C2-C3-N4 10°; C2-C3-N4-H17 -176° | 2.18